Calculated enthalpies of homolysis (isolated molecules, 298.15 K, some bonds left out, from a machine-learned potential, ±2 kJ/mol)

CSc1c[nH]c2cc(C(N)=O)ccc12

bond	radicals formed	enthalpy of homolysis (kJ/mol)
C-H	CSc1[c][nH]c2cc(C(N)=O)ccc12 + hydrogen atom, [H]	502.1
C-H	CSc1c[nH]c2cc(C(N)=O)c[c]c12 + hydrogen atom, [H]	476.6
C-H	CSc1c[nH]c2[c]c(C(N)=O)ccc12 + hydrogen atom, [H]	471.4
C-H	CSc1c[nH]c2cc(C(N)=O)[c]cc12 + hydrogen atom, [H]	464.7
N-H	CSc1c[nH]c2cc(C([NH])=O)ccc12 + hydrogen atom, [H]	460.9
C-C	CSc1c[nH]c2c[c]ccc12 + N[C]=O	426.5
C-N	CSc1c[nH]c2cc([C]=O)ccc12 + amino radical, [NH2]	408.7
C-H	[CH2]Sc1c[nH]c2cc(C(N)=O)ccc12 + hydrogen atom, [H]	395.2
C-S	C[S] + NC(=O)c1ccc2[c]c[nH]c2c1	393.9
N-H	CSC1=C[N]c2cc(C(N)=O)ccc21 + hydrogen atom, [H]	360.6
C-S	methyl radical, [CH3] + NC(=O)c1ccc2c([S])c[nH]c2c1	259.6

NCOCC(N)=O

bond	radicals formed	enthalpy of homolysis (kJ/mol)
N-H	[NH]C(=O)COCN + hydrogen atom, [H]	481.0
N-H	[NH]COCC(N)=O + hydrogen atom, [H]	429.0
C-N	NCOC[C]=O + amino radical, [NH2]	421.2
C-H	N[CH]OCC(N)=O + hydrogen atom, [H]	397.9
C-N	amino radical, [NH2] + [CH2]OCC(N)=O	371.1
C-H	NCO[CH]C(N)=O + hydrogen atom, [H]	370.3
C-C	[CH2]OCN + N[C]=O	353.0
C-O	[CH2]N + NC(=O)C[O]	350.1
C-O	NC[O] + [CH2]C(N)=O	345.5

COc1ccc2ccc(C(C)C)nc2c1

bond	radicals formed	enthalpy of homolysis (kJ/mol)
C-H	COc1[c]c2nc(C(C)C)ccc2cc1 + hydrogen atom, [H]	481.9
C-H	COc1[c]cc2ccc(C(C)C)nc2c1 + hydrogen atom, [H]	480.8
C-H	COc1ccc2c[c]c(C(C)C)nc2c1 + hydrogen atom, [H]	472.3
C-H	COc1c[c]c2ccc(C(C)C)nc2c1 + hydrogen atom, [H]	472.2
C-H	COc1ccc2[c]cc(C(C)C)nc2c1 + hydrogen atom, [H]	469.0
C-O	methoxy radical, C[O] + CC(C)c1ccc2cc[c]cc2n1	431.8
C-H	[CH2]C(C)c1ccc2ccc(OC)cc2n1 + hydrogen atom, [H]	426.7
C-H	[CH2]Oc1ccc2ccc(C(C)C)nc2c1 + hydrogen atom, [H]	410.9
C-C	COc1ccc2cc[c]nc2c1 + isopropyl radical, C[CH]C	405.2
C-C	C[CH]c1ccc2ccc(OC)cc2n1 + methyl radical, [CH3]	320.1
C-O	methyl radical, [CH3] + CC(C)c1ccc2ccc([O])cc2n1	274.3